## Acidities (computed, gas phase, 298.15 K, ±0.5 kcal/mol)

### NS(=O)(=O)c1ccco1

ion formed: atom | deprotonation enthalpy (kcal/mol)
[NH-]S(=O)(=O)c1ccco1: N | 338.0

### NS(=O)(=O)c1cccs1

[NH-]S(=O)(=O)c1cccs1: N | 339.6

### NS(=O)(=O)c1ccn[nH]1

NS(=O)(=O)c1ccn[n-]1: N | 331.9
[NH-]S(=O)(=O)c1ccn[nH]1: N | 334.0

### NS(=O)(=O)c1ccnc(F)c1Br

[NH-]S(=O)(=O)c1ccnc(F)c1Br: N | 330.0